Bond strengths, calculated (gas phase, 298.15 K, ±0.5 kcal/mol)

CC(=O)c1ccc(N=[N+]=[N-])o1:

{"bond": "C-C", "radicals_formed": "methyl radical ([CH3]) + [N-]=[N+]=Nc1ccc([C]=O)o1", "bond_dissociation_enthalpy_kcal_per_mol": 86.3}
{"bond": "C-C", "radicals_formed": "acetyl radical (C[C]=O) + [N-]=[N+]=Nc1cc[c]o1", "bond_dissociation_enthalpy_kcal_per_mol": 108.0}
{"bond": "C-N", "radicals_formed": "CC(=O)c1cc[c]o1 + [N]=[N+]=[N-]", "bond_dissociation_enthalpy_kcal_per_mol": 94.0}
{"bond": "C-H", "radicals_formed": "[CH2]C(=O)c1ccc(N=[N+]=[N-])o1 + hydrogen atom ([H])", "bond_dissociation_enthalpy_kcal_per_mol": 96.3}
{"bond": "C-H", "radicals_formed": "CC(=O)c1[c]cc(N=[N+]=[N-])o1 + hydrogen atom ([H])", "bond_dissociation_enthalpy_kcal_per_mol": 120.7}
{"bond": "C-H", "radicals_formed": "CC(=O)c1c[c]c(N=[N+]=[N-])o1 + hydrogen atom ([H])", "bond_dissociation_enthalpy_kcal_per_mol": 121.6}

CC(=O)c1ccc(S(C)(=O)=O)o1:

{"bond": "C-C", "radicals_formed": "methyl radical ([CH3]) + CS(=O)(=O)c1ccc([C]=O)o1", "bond_dissociation_enthalpy_kcal_per_mol": 88.0}
{"bond": "C-C", "radicals_formed": "acetyl radical (C[C]=O) + CS(=O)(=O)c1cc[c]o1", "bond_dissociation_enthalpy_kcal_per_mol": 105.9}
{"bond": "C-S", "radicals_formed": "CC(=O)c1cc[c]o1 + C[S](=O)=O", "bond_dissociation_enthalpy_kcal_per_mol": 85.0}
{"bond": "C-S", "radicals_formed": "CC(=O)c1ccc([S](=O)=O)o1 + methyl radical ([CH3])", "bond_dissociation_enthalpy_kcal_per_mol": 73.4}
{"bond": "C-H", "radicals_formed": "[CH2]C(=O)c1ccc(S(C)(=O)=O)o1 + hydrogen atom ([H])", "bond_dissociation_enthalpy_kcal_per_mol": 96.0}
{"bond": "C-H", "radicals_formed": "CC(=O)c1[c]cc(S(C)(=O)=O)o1 + hydrogen atom ([H])", "bond_dissociation_enthalpy_kcal_per_mol": 121.5}
{"bond": "C-H", "radicals_formed": "CC(=O)c1c[c]c(S(C)(=O)=O)o1 + hydrogen atom ([H])", "bond_dissociation_enthalpy_kcal_per_mol": 121.8}
{"bond": "C-H", "radicals_formed": "[CH2]S(=O)(=O)c1ccc(C(C)=O)o1 + hydrogen atom ([H])", "bond_dissociation_enthalpy_kcal_per_mol": 104.1}

2-acetylfuran (CC(=O)c1ccco1):

{"bond": "C-C", "radicals_formed": "methyl radical ([CH3]) + O=[C]c1ccco1", "bond_dissociation_enthalpy_kcal_per_mol": 86.8}
{"bond": "C-C", "radicals_formed": "acetyl radical (C[C]=O) + [c]1ccco1", "bond_dissociation_enthalpy_kcal_per_mol": 106.7}
{"bond": "C-H", "radicals_formed": "[CH2]C(=O)c1ccco1 + hydrogen atom ([H])", "bond_dissociation_enthalpy_kcal_per_mol": 96.1}
{"bond": "C-H", "radicals_formed": "CC(=O)c1[c]cco1 + hydrogen atom ([H])", "bond_dissociation_enthalpy_kcal_per_mol": 121.0}
{"bond": "C-H", "radicals_formed": "CC(=O)c1c[c]co1 + hydrogen atom ([H])", "bond_dissociation_enthalpy_kcal_per_mol": 120.1}
{"bond": "C-H", "radicals_formed": "CC(=O)c1cc[c]o1 + hydrogen atom ([H])", "bond_dissociation_enthalpy_kcal_per_mol": 119.6}

CC(C)(C)c1ccc(-c2ccccc2)o1:

{"bond": "C-C", "radicals_formed": "methyl radical ([CH3]) + C[C](C)c1ccc(-c2ccccc2)o1", "bond_dissociation_enthalpy_kcal_per_mol": 71.6}
{"bond": "C-C", "radicals_formed": "tert-butyl radical (C[C](C)C) + [c]1ccc(-c2ccccc2)o1", "bond_dissociation_enthalpy_kcal_per_mol": 110.0}
{"bond": "C-C", "radicals_formed": "CC(C)(C)c1cc[c]o1 + phenyl radical ([c]1ccccc1)", "bond_dissociation_enthalpy_kcal_per_mol": 127.7}
{"bond": "C-H", "radicals_formed": "[CH2]C(C)(C)c1ccc(-c2ccccc2)o1 + hydrogen atom ([H])", "bond_dissociation_enthalpy_kcal_per_mol": 103.0}
{"bond": "C-H", "radicals_formed": "CC(C)(C)c1[c]cc(-c2ccccc2)o1 + hydrogen atom ([H])", "bond_dissociation_enthalpy_kcal_per_mol": 119.6}
{"bond": "C-H", "radicals_formed": "CC(C)(C)c1c[c]c(-c2ccccc2)o1 + hydrogen atom ([H])", "bond_dissociation_enthalpy_kcal_per_mol": 119.3}
{"bond": "C-H", "radicals_formed": "CC(C)(C)c1ccc(-c2[c]cccc2)o1 + hydrogen atom ([H])", "bond_dissociation_enthalpy_kcal_per_mol": 112.7}
{"bond": "C-H", "radicals_formed": "CC(C)(C)c1ccc(-c2c[c]ccc2)o1 + hydrogen atom ([H])", "bond_dissociation_enthalpy_kcal_per_mol": 112.6}
{"bond": "C-H", "radicals_formed": "CC(C)(C)c1ccc(-c2cc[c]cc2)o1 + hydrogen atom ([H])", "bond_dissociation_enthalpy_kcal_per_mol": 113.0}